# Geometry, calculated (gas phase, Å, at the energy minimum)

26
C8H12N2O3S
H -3.416 -0.826 -1.938
O 1.763 1.040 0.506
H -1.624 2.847 -2.300
N 1.752 -0.180 2.478
H -0.327 2.524 -0.217
C -1.003 1.754 -0.559
S 1.395 -1.521 0.213
C 1.114 0.013 1.213
C -1.147 0.565 0.152
H -2.176 -1.326 0.149
H 0.292 -0.715 -1.714
H -0.814 -0.550 1.935
H 1.145 -0.650 3.135
C 1.298 -1.054 -1.486
O 0.329 -2.437 0.520
H 2.352 1.456 1.143
C -2.721 -0.102 -1.532
C -1.729 1.932 -1.731
C -2.036 -0.379 -0.354
C -0.374 0.298 1.412
H 2.035 -0.282 -1.674
H 1.533 -1.964 -2.035
O 2.756 -1.906 0.479
H -0.416 1.170 2.067
H 2.596 -0.734 2.364
N -2.578 1.028 -2.227

Structure: CS(=O)(=O)[C@@](N)(O)Cc1ccncc1